Torsional profiles, calculated (isolated molecules, the rest relaxed at each angle, atoms numbered as in the SMILES, hydrogens last, ±0.004 eV):

**CC(=O)ON1C=CC=CC1**

C2-O4-N5-C6 angle (degrees)	energy (eV)
-120	0.039
-60	0.071
0	0.390
60	0.071
120	0.039
180	0.105

**O=c1cc(S)cc[nH]1**

C3-C4-S5-H10 angle (degrees)	energy (eV)
-120	0.091
-60	0.111
0	0.000
60	0.111
120	0.091
180	0.020

**C/C=C/C=C=O**

C2-C3-C4-C5 angle (degrees)	energy (eV)
-120	0.169
-60	0.114
0	0.066
60	0.114
120	0.169
180	0.000

**NC(=O)c1cccs1**

N1-C2-C4-C5 angle (degrees)	energy (eV)
-120	0.128
-60	0.121
0	0.002
60	0.121
120	0.128
180	0.006

**CC#C[C@H]1C=C[C@@H]([Si](C)(C)C)C=C1**

C6-C7-Si8-C9 angle (degrees)	energy (eV)
-120	0.116
-60	0.000
0	0.116
60	0.000
120	0.116
180	0.000